Calculated bond dissociation enthalpy by substituent (gas phase, 298.15 K, machine-learned potential, ±2 kJ/mol)

substituent	molecule	product	bond dissociation enthalpy (kJ/mol)
bromo	NC(=O)CC(O)CBr	[CH2]C(N)=O + O[CH]CBr	346.0
acetoxy	CC(=O)OCC(O)CC(N)=O	CC(=O)OC[CH]O + [CH2]C(N)=O	348.8
methylthio	CSCC(O)CC(N)=O	CSC[CH]O + [CH2]C(N)=O	351.7
methylsulfonyl	CS(=O)(=O)CC(O)CC(N)=O	CS(=O)(=O)C[CH]O + [CH2]C(N)=O	353.2
dimethylamino	CN(C)CC(O)CC(N)=O	CN(C)C[CH]O + [CH2]C(N)=O	353.3
aminomethyl	NCCC(O)CC(N)=O	NCC[CH]O + [CH2]C(N)=O	354.1
phosphonooxy	NC(=O)CC(O)COP(=O)(O)O	[CH2]C(N)=O + O=P(O)(O)OC[CH]O	354.6
amino	NCC(O)CC(N)=O	NC[CH]O + [CH2]C(N)=O	354.8
nitro	NC(=O)CC(O)C[N+](=O)[O-]	[CH2]C(N)=O + O=[N+]([O-])C[CH]O	356.2
mercapto	NC(=O)CC(O)CS	[CH2]C(N)=O + O[CH]CS	356.4
chloro	NC(=O)CC(O)CCl	[CH2]C(N)=O + O[CH]CCl	356.6
tert-butyl	CC(C)(C)CC(O)CC(N)=O	CC(C)(C)C[CH]O + [CH2]C(N)=O	357.2
methoxy	COCC(O)CC(N)=O	COC[CH]O + [CH2]C(N)=O	357.7
carboxy	NC(=O)CC(O)CC(=O)O	[CH2]C(N)=O + O=C(O)C[CH]O	357.8
methoxycarbonyl	COC(=O)CC(O)CC(N)=O	COC(=O)C[CH]O + [CH2]C(N)=O	357.8
formyl	NC(=O)CC(O)CC=O	[CH2]C(N)=O + O=CC[CH]O	358.1
acetyl	CC(=O)CC(O)CC(N)=O	CC(=O)C[CH]O + [CH2]C(N)=O	358.2
isopropyl	CC(C)CC(O)CC(N)=O	CC(C)C[CH]O + [CH2]C(N)=O	358.2
carbamoyl	NC(=O)CC(O)CC(N)=O	[CH2]C(N)=O + NC(=O)C[CH]O	358.3
cyclopropyl	NC(=O)CC(O)CC1CC1	[CH2]C(N)=O + O[CH]CC1CC1	358.7
vinyl	C=CCC(O)CC(N)=O	C=CC[CH]O + [CH2]C(N)=O	358.8
peroxycarboxy	NC(=O)CC(O)CC(=O)OO	[CH2]C(N)=O + O=C(C[CH]O)OO	359.0
hydroxymethyl	NC(=O)CC(O)CCO	[CH2]C(N)=O + O[CH]CCO	359.8
fluoro	NC(=O)CC(O)CF	[CH2]C(N)=O + O[CH]CF	359.8
ethyl	CCCC(O)CC(N)=O	CCC[CH]O + [CH2]C(N)=O	359.9
trifluoromethyl	NC(=O)CC(O)CC(F)(F)F	[CH2]C(N)=O + O[CH]CC(F)(F)F	360.9
acetamido	CC(=O)NCC(O)CC(N)=O	CC(=O)NC[CH]O + [CH2]C(N)=O	360.9
H	CC(O)CC(N)=O	C[CH]O + [CH2]C(N)=O	361.4
azido	[N-]=[N+]=NCC(O)CC(N)=O	[N-]=[N+]=NC[CH]O + [CH2]C(N)=O	361.6
benzyl	NC(=O)CC(O)CCc1ccccc1	[CH2]C(N)=O + O[CH]CCc1ccccc1	362.7
phenyl	NC(=O)CC(O)Cc1ccccc1	[CH2]C(N)=O + O[CH]Cc1ccccc1	362.8
hydroxy	NC(=O)CC(O)CO	[CH2]C(N)=O + O[CH]CO	363.0
methyl	CCC(O)CC(N)=O	CC[CH]O + [CH2]C(N)=O	363.7
ethynyl	C#CCC(O)CC(N)=O	C#CC[CH]O + [CH2]C(N)=O	365.3
nitroamino	NC(=O)CC(O)CN[N+](=O)[O-]	[CH2]C(N)=O + O=[N+]([O-])NC[CH]O	365.5
cyano	N#CCC(O)CC(N)=O	N#CC[CH]O + [CH2]C(N)=O	370.3